## Calculated conformers of O/C(=C/C1CC1)Cc1ccc(Cl)cc1 (isolated molecules, atoms numbered as in the SMILES, hydrogens last, machine-learned potential, ±0.004 eV)

conformer,shape,energy above the lowest (eV)
1,H15-O1-C2-C3 -4°; C2-C3-C4-C5 62°; O1-C2-C7-C8 -79°; C2-C7-C8-C9 -100°,0.000
2,H15-O1-C2-C3 -4°; C2-C3-C4-C5 131°; O1-C2-C7-C8 -75°; C2-C7-C8-C9 87°,0.001
3,H15-O1-C2-C3 -4°; C2-C3-C4-C5 -135°; O1-C2-C7-C8 -71°; C2-C7-C8-C9 68°,0.004
4,H15-O1-C2-C3 3°; C2-C3-C4-C5 84°; O1-C2-C7-C8 76°; C2-C7-C8-C9 105°,0.010